Calculated conformers (gas phase, atoms numbered as in the SMILES, hydrogens last, from a machine-learned potential, ±0.004 eV)

CC[C@](O)(C#N)[C@@H]1CO1:

conformer: shape | ΔE (eV)
1: C1-C2-C3-O4 59°; C2-C3-O4-H15 165°; C2-C3-C7-C8 -85°; hydrogen bond O4-H···O9 2.18 Å | 0.000
2: C1-C2-C3-O4 179°; C2-C3-O4-H15 164°; C2-C3-C7-C8 -83°; hydrogen bond O4-H···O9 2.16 Å | 0.021
3: C1-C2-C3-O4 61°; C2-C3-O4-H15 -178°; C2-C3-C7-C8 143° | 0.085
4: C1-C2-C3-O4 179°; C2-C3-O4-H15 -178°; C2-C3-C7-C8 152° | 0.101
5: C1-C2-C3-O4 -61°; C2-C3-O4-H15 -176°; C2-C3-C7-C8 137° | 0.123

CC[C@](O)(C#N)CCC(=O)O:

1: C1-C2-C3-O4 55°; C2-C3-O4-H17 161°; C2-C3-C7-C8 158°; C3-C7-C8-C9 68°; C7-C8-C9-O10 -14°; hydrogen bond O4-H···O10 1.81 Å | 0.000
2: C1-C2-C3-O4 169°; C2-C3-O4-H17 165°; C2-C3-C7-C8 156°; C3-C7-C8-C9 66°; C7-C8-C9-O10 -11°; hydrogen bond O4-H···O10 1.82 Å | 0.027
3: C1-C2-C3-O4 56°; C2-C3-O4-H17 164°; C2-C3-C7-C8 -74°; C3-C7-C8-C9 -83°; C7-C8-C9-O10 2°; hydrogen bond O4-H···O10 2.04 Å | 0.067
4: C1-C2-C3-O4 -61°; C2-C3-O4-H17 -59°; C2-C3-C7-C8 177°; C3-C7-C8-C9 -179°; C7-C8-C9-O10 3° | 0.129
5: C1-C2-C3-O4 -66°; C2-C3-O4-H17 176°; C2-C3-C7-C8 59°; C3-C7-C8-C9 176°; C7-C8-C9-O10 -3° | 0.155

CC[C@](O)(C#N)CCC(C)=O:

1: C1-C2-C3-O4 54°; C2-C3-O4-H17 161°; C2-C3-C7-C8 156°; C3-C7-C8-C9 67°; C7-C8-C9-C10 170°; hydrogen bond O4-H···O11 1.79 Å | 0.000
2: C1-C2-C3-O4 -64°; C2-C3-O4-H17 163°; C2-C3-C7-C8 153°; C3-C7-C8-C9 65°; C7-C8-C9-C10 175°; hydrogen bond O4-H···O11 1.81 Å | 0.029
3: C1-C2-C3-O4 55°; C2-C3-O4-H17 159°; C2-C3-C7-C8 -74°; C3-C7-C8-C9 -84°; C7-C8-C9-C10 -172°; hydrogen bond O4-H···O11 1.97 Å | 0.080
4: C1-C2-C3-O4 62°; C2-C3-O4-H17 -172°; C2-C3-C7-C8 -159°; C3-C7-C8-C9 -50°; C7-C8-C9-C10 -92°; hydrogen bond O4-H···O11 1.94 Å | 0.094
5: C1-C2-C3-O4 60°; C2-C3-O4-H17 -57°; C2-C3-C7-C8 -180°; C3-C7-C8-C9 180°; C7-C8-C9-C10 -177° | 0.107

CC[C@](O)(C#N)CCCl:

1: C1-C2-C3-O4 56°; C2-C3-O4-H15 170°; C2-C3-C7-C8 166°; C3-C7-C8-Cl9 65° | 0.000
2: C1-C2-C3-O4 171°; C2-C3-O4-H15 170°; C2-C3-C7-C8 167°; C3-C7-C8-Cl9 65° | 0.024
3: C1-C2-C3-O4 -64°; C2-C3-O4-H15 172°; C2-C3-C7-C8 164°; C3-C7-C8-Cl9 65° | 0.033
4: C1-C2-C3-O4 -178°; C2-C3-O4-H15 -173°; C2-C3-C7-C8 -56°; C3-C7-C8-Cl9 -173° | 0.088
5: C1-C2-C3-O4 57°; C2-C3-O4-H15 -60°; C2-C3-C7-C8 61°; C3-C7-C8-Cl9 178° | 0.090

CC[C@](O)(C#N)CCN:

1: C1-C2-C3-O4 175°; C2-C3-O4-H15 162°; C2-C3-C7-C8 178°; C3-C7-C8-N9 62°; C7-C8-N9-H20 -166°; hydrogen bond O4-H···N9 1.89 Å | 0.000
2: C1-C2-C3-O4 -63°; C2-C3-O4-H15 164°; C2-C3-C7-C8 174°; C3-C7-C8-N9 62°; C7-C8-N9-H20 77°; hydrogen bond O4-H···N9 1.90 Å | 0.015
3: C1-C2-C3-O4 60°; C2-C3-O4-H15 84°; C2-C3-C7-C8 -60°; C3-C7-C8-N9 -60°; C7-C8-N9-H20 -73°; hydrogen bond O4-H···N9 1.91 Å | 0.105
4: C1-C2-C3-O4 59°; C2-C3-O4-H15 163°; C2-C3-C7-C8 -62°; C3-C7-C8-N9 -67°; C7-C8-N9-H20 -165° | 0.222
5: C1-C2-C3-O4 -36°; C2-C3-O4-H15 85°; C2-C3-C7-C8 -62°; C3-C7-C8-N9 -59°; C7-C8-N9-H20 169°; hydrogen bond O4-H···N9 1.93 Å | 0.241